Proton affinities, computed (gas phase, 298.15 K, ±3 kJ/mol):

**COC(=O)c1ccc2ccc(S(C)(=O)=O)cc2n1**

ion formed	atom	proton affinity (kJ/mol)
COC(=O)c1ccc2ccc(S(C)(=O)=O)cc2[nH+]1	N	937.1
COC(=[OH+])c1ccc2ccc(S(C)(=O)=O)cc2n1	O	876.4
COC(=O)c1ccc2ccc(S(C)(=O)=[OH+])cc2n1	O	827.7

**COC(=O)c1ccc2ccc(S(C)(=O)=O)nc2c1**

ion formed	atom	proton affinity (kJ/mol)
COC(=O)c1ccc2ccc(S(C)(=O)=O)[nH+]c2c1	N	917.3
COC(=O)c1ccc2ccc(S(C)(=O)=[OH+])nc2c1	O	850.6
COC(=[OH+])c1ccc2ccc(S(C)(=O)=O)nc2c1	O	829.1
C[OH+]C(=O)c1ccc2ccc(S(C)(=O)=O)nc2c1	O	742.0

**COC(=O)c1ccc2ccc(S)cc2n1**

ion formed	atom	proton affinity (kJ/mol)
COC(=O)c1ccc2ccc(S)cc2[nH+]1	N	967.0
COC(=[OH+])c1ccc2ccc(S)cc2n1	O	897.5
COC(=O)c1ccc2ccc([SH2+])cc2n1	S	783.5

**COC(=O)c1ccc2ccc(S)nc2c1**

ion formed	atom	proton affinity (kJ/mol)
COC(=O)c1ccc2ccc(S)[nH+]c2c1	N	936.5
COC(=[OH+])c1ccc2ccc(S)nc2c1	O	853.9
COC(=O)c1ccc2ccc([SH2+])nc2c1	S	783.9

**COC(=O)c1ccc2ccc(SC)nc2c1**

ion formed	atom	proton affinity (kJ/mol)
COC(=O)c1ccc2ccc(SC)[nH+]c2c1	N	948.2
COC(=[OH+])c1ccc2ccc(SC)nc2c1	O	860.0
COC(=O)c1ccc2ccc([SH+]C)nc2c1	S	831.8

**COC(=O)c1ccc2cccnc2c1**

ion formed	atom	proton affinity (kJ/mol)
COC(=O)c1ccc2ccc[nH+]c2c1	N	945.3
COC(=[OH+])c1ccc2cccnc2c1	O	853.8
C[OH+]C(=O)c1ccc2cccnc2c1	O	767.4

**COc1ccc2ccc(C#N)cc2n1**

ion formed	atom	proton affinity (kJ/mol)
COc1ccc2ccc(C#N)cc2[nH+]1	N	912.3
COc1ccc2ccc(C#[NH+])cc2n1	N	828.0
C[OH+]c1ccc2ccc(C#N)cc2n1	O	754.6

**COc1ccc2ccc(C#N)nc2c1**

ion formed	atom	proton affinity (kJ/mol)
COc1ccc2ccc(C#N)[nH+]c2c1	N	917.9
COc1ccc2ccc(C#[NH+])nc2c1	N	823.7
C[OH+]c1ccc2ccc(C#N)nc2c1	O	751.2

**COc1ccc2ccc(C(=O)O)cc2n1**

ion formed	atom	proton affinity (kJ/mol)
COc1ccc2ccc(C(=O)O)cc2[nH+]1	N	935.9
COc1ccc2ccc(C(O)=[OH+])cc2n1	O	842.2
C[OH+]c1ccc2ccc(C(=O)O)cc2n1	O	772.8

**COc1ccc2ccc(C(C)(C)C)cc2n1**

ion formed	atom	proton affinity (kJ/mol)
COc1ccc2ccc(C(C)(C)C)cc2[nH+]1	N	965.4
C[OH+]c1ccc2ccc(C(C)(C)C)cc2n1	O	798.0

**COc1ccc2ccc(C(C)(C)C)nc2c1**

ion formed	atom	proton affinity (kJ/mol)
COc1ccc2ccc(C(C)(C)C)[nH+]c2c1	N	993.3
C[OH+]c1ccc2ccc(C(C)(C)C)nc2c1	O	791.0

**COc1ccc2ccc(C(C)C)cc2n1**

ion formed	atom	proton affinity (kJ/mol)
COc1ccc2ccc(C(C)C)cc2[nH+]1	N	963.5
C[OH+]c1ccc2ccc(C(C)C)cc2n1	O	796.5